Calculated conformers (gas phase, atoms numbered as in the SMILES, hydrogens last, ±0.004 eV)

O=C(Oc1ccc2nncnc2c1)[C@H]1CCC[C@H]2CCO[C@@H]21

| conformer | shape | ΔE (eV) |
| --- | --- | --- |
| 1 | O1-C2-O3-C4 -5°; C2-O3-C4-C5 -60°; O1-C2-C14-C15 -58°; C2 on C14 equatorial; C19 on C18 equatorial; O21 on C22 equatorial | 0.000 |
| 2 | O1-C2-O3-C4 8°; C2-O3-C4-C5 62°; O1-C2-C14-C15 115°; C2 on C14 equatorial; C19 on C18 equatorial; O21 on C22 equatorial | 0.017 |
| 3 | O1-C2-O3-C4 -3°; C2-O3-C4-C5 63°; O1-C2-C14-C15 -51°; C2 on C14 equatorial; C19 on C18 equatorial; O21 on C22 equatorial | 0.021 |
| 4 | O1-C2-O3-C4 1°; C2-O3-C4-C5 58°; O1-C2-C14-C15 -64°; C2 on C14 equatorial; C19 on C18 equatorial; O21 on C22 equatorial | 0.024 |
| 5 | O1-C2-O3-C4 7°; C2-O3-C4-C5 -108°; O1-C2-C14-C15 108°; C2 on C14 equatorial; C19 on C18 equatorial; O21 on C22 equatorial | 0.052 |

O=C(Oc1ccc2nncnc2c1)[C@H]1CCC[C@@H]2CCO[C@@H]21

| conformer | shape | ΔE (eV) |
| --- | --- | --- |
| 1 | O1-C2-O3-C4 -6°; C2-O3-C4-C5 -62°; O1-C2-C14-C15 -63°; C2 on C14 equatorial; C19 on C18 axial; O21 on C22 equatorial | 0.000 |
| 2 | O1-C2-O3-C4 1°; C2-O3-C4-C5 60°; O1-C2-C14-C15 -62°; C2 on C14 equatorial; C19 on C18 axial; O21 on C22 equatorial | 0.022 |
| 3 | O1-C2-O3-C4 -7°; C2-O3-C4-C5 126°; O1-C2-C14-C15 -58°; C2 on C14 equatorial; C19 on C18 axial; O21 on C22 equatorial | 0.032 |
| 4 | O1-C2-O3-C4 -6°; C2-O3-C4-C5 136°; O1-C2-C14-C15 -59°; C2 on C14 equatorial; C19 on C18 axial; O21 on C22 equatorial | 0.032 |
| 5 | O1-C2-O3-C4 1°; C2-O3-C4-C5 -141°; O1-C2-C14-C15 -72°; C2 on C14 equatorial; C19 on C18 axial; O21 on C22 equatorial | 0.040 |

NCN(N)[C@]1(C(N)=O)CO[C@](S)(S(N)(=O)=O)C1

| conformer | shape | ΔE (eV) |
| --- | --- | --- |
| 1 | H18-N1-C2-N3 87°; N1-C2-N3-N4 58°; C2-N3-N4-H22 76°; C2-N3-C5-C6 -154°; N3-C5-C6-N7 -54°; hydrogen bond N1-H···O16 2.16 Å | 0.000 |
| 2 | H18-N1-C2-N3 142°; N1-C2-N3-N4 -52°; C2-N3-N4-H22 32°; C2-N3-C5-C6 60°; N3-C5-C6-N7 47°; hydrogen bond N4-H···N1 2.27 Å | 0.093 |
| 3 | H18-N1-C2-N3 75°; N1-C2-N3-N4 -173°; C2-N3-N4-H22 72°; C2-N3-C5-C6 56°; N3-C5-C6-N7 -160°; hydrogen bond N4-H···O8 2.27 Å; hydrogen bond N7-H···O10 2.11 Å | 0.093 |
| 4 | H18-N1-C2-N3 -168°; N1-C2-N3-N4 64°; C2-N3-N4-H22 -36°; C2-N3-C5-C6 -49°; N3-C5-C6-N7 -63°; hydrogen bond N4-H···N1 2.20 Å | 0.137 |
| 5 | H18-N1-C2-N3 64°; N1-C2-N3-N4 -69°; C2-N3-N4-H22 -37°; C2-N3-C5-C6 179°; N3-C5-C6-N7 46° | 0.143 |

C=C[C@H](S/C=C/CC(=O)O)c1ccc(OC)cc1

| conformer | shape | ΔE (eV) |
| --- | --- | --- |
| 1 | C1-C2-C3-S4 2°; C2-C3-S4-C5 -88°; C3-S4-C5-C6 -111°; C5-C6-C7-C8 -115°; C6-C7-C8-O9 -62° | 0.000 |
| 2 | C1-C2-C3-S4 -109°; C2-C3-S4-C5 -172°; C3-S4-C5-C6 -139°; C5-C6-C7-C8 -132°; C6-C7-C8-O9 -12° | 0.083 |
| 3 | C1-C2-C3-S4 -107°; C2-C3-S4-C5 -171°; C3-S4-C5-C6 -93°; C5-C6-C7-C8 -112°; C6-C7-C8-O9 4° | 0.102 |
| 4 | C1-C2-C3-S4 6°; C2-C3-S4-C5 67°; C3-S4-C5-C6 -160°; C5-C6-C7-C8 124°; C6-C7-C8-O9 10° | 0.114 |
| 5 | C1-C2-C3-S4 -3°; C2-C3-S4-C5 -74°; C3-S4-C5-C6 -140°; C5-C6-C7-C8 113°; C6-C7-C8-O9 -121° | 0.123 |

C=C[C@H](S/C=C\CC(=O)O)c1ccc(OC)cc1

| conformer | shape | ΔE (eV) |
| --- | --- | --- |
| 1 | C1-C2-C3-S4 -114°; C2-C3-S4-C5 60°; C3-S4-C5-C6 159°; C5-C6-C7-C8 -159°; C6-C7-C8-O9 -5° | 0.000 |
| 2 | C1-C2-C3-S4 -115°; C2-C3-S4-C5 59°; C3-S4-C5-C6 -157°; C5-C6-C7-C8 152°; C6-C7-C8-O9 9° | 0.020 |
| 3 | C1-C2-C3-S4 -110°; C2-C3-S4-C5 65°; C3-S4-C5-C6 112°; C5-C6-C7-C8 -70°; C6-C7-C8-O9 -6° | 0.039 |
| 4 | C1-C2-C3-S4 -111°; C2-C3-S4-C5 -171°; C3-S4-C5-C6 -77°; C5-C6-C7-C8 109°; C6-C7-C8-O9 -106° | 0.055 |
| 5 | C1-C2-C3-S4 -111°; C2-C3-S4-C5 -174°; C3-S4-C5-C6 -148°; C5-C6-C7-C8 -126°; C6-C7-C8-O9 -12° | 0.057 |

CO[C@H](N)COC(C)=O

| conformer | shape | ΔE (eV) |
| --- | --- | --- |
| 1 | C1-O2-C3-N4 -163°; O2-C3-N4-H14 52°; O2-C3-C5-O6 62°; C3-C5-O6-C7 -101°; C5-O6-C7-C8 174° | 0.000 |
| 2 | C1-O2-C3-N4 -163°; O2-C3-N4-H14 55°; O2-C3-C5-O6 66°; C3-C5-O6-C7 -175°; C5-O6-C7-C8 -180° | 0.057 |
| 3 | C1-O2-C3-N4 -154°; O2-C3-N4-H14 61°; O2-C3-C5-O6 -169°; C3-C5-O6-C7 80°; C5-O6-C7-C8 -180° | 0.058 |
| 4 | C1-O2-C3-N4 -70°; O2-C3-N4-H14 -75°; O2-C3-C5-O6 -64°; C3-C5-O6-C7 -80°; C5-O6-C7-C8 -179° | 0.069 |
| 5 | C1-O2-C3-N4 51°; O2-C3-N4-H14 56°; O2-C3-C5-O6 -56°; C3-C5-O6-C7 101°; C5-O6-C7-C8 -174° | 0.076 |